## Isomers (computed, gas phase, 298.15 K)

### C7H11F3 (±0.5 kcal/mol)

isomer	ΔH relative to the lowest isomer listed (kcal/mol)
FC(F)(F)CCCC1CC1	22.1
C[C@H](CC(F)(F)F)C1CC1	21.3
CCC/C=C/CC(F)(F)F	14.6
CC(C)/C=C/CC(F)(F)F	13.2
C[C@H]1CCC[C@@H]1C(F)(F)F	0.0

### C11H21NO2S (±0.2 kcal/mol)

isomer	ΔH relative to the lowest isomer listed (kcal/mol)
ON[C@H]1CCC[C@H](CO[C@H]2CCCS2)C1	2.0
ON[C@H]1CCC[C@@H](CO[C@H]2CCCS2)C1	1.3
ON[C@H]1CCC[C@@H](CO[C@@H]2CCCS2)C1	0.0

### C7H16N2O (±0.5 kcal/mol)

isomer	ΔH relative to the lowest isomer listed (kcal/mol)
CN(C)[C@](C)(O)C[C@@H]1CN1	29.5
NC[C@H](CO)[C@H]1CC[C@@H]1N	16.2
OCC[C@H]1CCNCNC1	15.0
N[C@H]1CC[C@@H](CO)CNC1	8.7
CC[C@H]1CN(CN)C[C@H]1O	6.5
N[C@H]1CCN[C@@H](CCO)C1	0.0

### C12H11F3O (±0.3 kcal/mol)

isomer	ΔH relative to the lowest isomer listed (kcal/mol)
C=C(C)c1cccc(/C=C/OC(F)(F)F)c1	0.4
C=C(C)c1cccc(/C=C\OC(F)(F)F)c1	0.0

### C16H27N2O2PS2 (±0.3 kcal/mol)

isomer	ΔH relative to the lowest isomer listed (kcal/mol)
CP(C)[C@H](Cc1ccc(S(C)(=O)=O)nn1)C[C@@H]1CCCCCS1	0.7
CP(C)[C@H](Cc1ccc(S(C)(=O)=O)nn1)C[C@H]1CCCCCS1	0.0

### C10H15NO (±0.5 kcal/mol)

isomer	ΔH relative to the lowest isomer listed (kcal/mol)
C=C/C=C(\C(=O)CC=C)N(C)C	29.9
C=C/C=C(\CN)C(=O)C1CCC1	23.2
C=C/C=C(/CC=C)C(=O)N(C)C	14.8
C#CN1C[C@H](C(C)(C)C)CC1=O	12.4
CO[C@H](c1ccccc1)N(C)C	0.0

### C4H6N2O2S (±0.4 kcal/mol)

isomer	ΔH relative to the lowest isomer listed (kcal/mol)
COc1cnc(NO)s1	47.2
CCSc1nonc1O	47.0
CCOc1nnc(O)s1	13.9
CS(=O)(=O)c1cn[nH]c1	13.3
COCOc1ncsn1	10.0
NS(=O)(=O)c1ccc[nH]1	0.0

### C7H10O5 (±0.2 kcal/mol)

isomer	ΔH relative to the lowest isomer listed (kcal/mol)
CC(=O)O[C@H]1C[C@@H](CO)C(=O)O1	1.4
CC(=O)O[C@H]1C[C@H](CO)C(=O)O1	0.0